## Conformers, computed (gas phase, atoms numbered as in the SMILES, hydrogens last, from a machine-learned potential, ±0.1 kcal/mol)

### C[C@H](CF)[C@]1(C=O)CC[C@H](OCS(N)(=O)=O)C1

conformer	shape	ΔE (kcal/mol)
1	C1-C2-C3-F4 66°; C1-C2-C5-C6 -55°; C2-C5-C6-O7 136°; C9-C10-O11-C12 170°; C10-O11-C12-S13 -167°	0.00
2	C1-C2-C3-F4 179°; C1-C2-C5-C6 -167°; C2-C5-C6-O7 -141°; C9-C10-O11-C12 123°; C10-O11-C12-S13 86°	0.60
3	C1-C2-C3-F4 -64°; C1-C2-C5-C6 62°; C2-C5-C6-O7 136°; C9-C10-O11-C12 101°; C10-O11-C12-S13 -74°	0.70
4	C1-C2-C3-F4 64°; C1-C2-C5-C6 -165°; C2-C5-C6-O7 -124°; C9-C10-O11-C12 141°; C10-O11-C12-S13 75°	1.18
5	C1-C2-C3-F4 -64°; C1-C2-C5-C6 57°; C2-C5-C6-O7 -94°; C9-C10-O11-C12 179°; C10-O11-C12-S13 -78°	1.93

### C[C@H](CF)[C@]1(C=O)CC[C@@H](OCS(N)(=O)=O)C1

conformer	shape	ΔE (kcal/mol)
1	C1-C2-C3-F4 177°; C1-C2-C5-C6 67°; C2-C5-C6-O7 -90°; C9-C10-O11-C12 -68°; C10-O11-C12-S13 117°; hydrogen bond N14-H···O7 2.08 Å	0.00
2	C1-C2-C3-F4 -67°; C1-C2-C5-C6 -78°; C2-C5-C6-O7 105°; C9-C10-O11-C12 -153°; C10-O11-C12-S13 -96°; hydrogen bond N14-H···O7 2.02 Å	1.98
3	C1-C2-C3-F4 63°; C1-C2-C5-C6 64°; C2-C5-C6-O7 -93°; C9-C10-O11-C12 -77°; C10-O11-C12-S13 -91°	2.76
4	C1-C2-C3-F4 -66°; C1-C2-C5-C6 57°; C2-C5-C6-O7 -88°; C9-C10-O11-C12 -170°; C10-O11-C12-S13 87°	4.03
5	C1-C2-C3-F4 171°; C1-C2-C5-C6 64°; C2-C5-C6-O7 -88°; C9-C10-O11-C12 -140°; C10-O11-C12-S13 -74°	4.25

### Cc1nc(NC(=O)n2cccn2)sc1N/C=N\C1CCCCC1

conformer	shape	ΔE (kcal/mol)
1	N3-C4-N5-C6 -178°; C4-N5-C6-O7 -2°; N5-C6-N8-C9 -180°; S13-C14-N15-C16 -113°; C14-N15-C16-N17 -170°; N17 on C18 axial	0.00
2	N3-C4-N5-C6 178°; C4-N5-C6-O7 1°; N5-C6-N8-C9 180°; S13-C14-N15-C16 91°; C14-N15-C16-N17 -171°	5.71
3	N3-C4-N5-C6 -178°; C4-N5-C6-O7 0°; N5-C6-N8-C9 179°; S13-C14-N15-C16 25°; C14-N15-C16-N17 -177°	7.66

### CN[C@](C)(Cl)c1nnc(CNCO[Si](C)(C)C)[nH]1

conformer	shape	ΔE (kcal/mol)
1	C1-N2-C3-C4 -176°; N2-C3-C6-N7 -38°; N8-C9-C10-N11 135°; C9-C10-N11-C12 94°; C10-N11-C12-O13 -62°; hydrogen bond N18-H···O13 1.96 Å	0.00
2	C1-N2-C3-C4 48°; N2-C3-C6-N7 -122°; N8-C9-C10-N11 130°; C9-C10-N11-C12 89°; C10-N11-C12-O13 -67°; hydrogen bond N18-H···O13 1.93 Å	0.30
3	C1-N2-C3-C4 -174°; N2-C3-C6-N7 -90°; N8-C9-C10-N11 59°; C9-C10-N11-C12 65°; C10-N11-C12-O13 -63°	1.70
4	C1-N2-C3-C4 59°; N2-C3-C6-N7 3°; N8-C9-C10-N11 148°; C9-C10-N11-C12 -79°; C10-N11-C12-O13 178°	1.77
5	C1-N2-C3-C4 -172°; N2-C3-C6-N7 -51°; N8-C9-C10-N11 -110°; C9-C10-N11-C12 -48°; C10-N11-C12-O13 -47°; hydrogen bond N18-H···O13 2.09 Å	2.54

### C1CC[C@H]2CSC[C@@H]2C1

conformer	shape	ΔE (kcal/mol)
1	C5 on C4 equatorial; C7 on C8 equatorial	0.00
2	differs in other angles	6.50

### CC(C)CSC(=O)CCC#N

conformer	shape	ΔE (kcal/mol)
1	C1-C2-C4-S5 65°; C2-C4-S5-C6 81°; C4-S5-C6-O7 -1°; S5-C6-C8-C9 167°; C6-C8-C9-C10 179°	0.00
2	C1-C2-C4-S5 64°; C2-C4-S5-C6 -100°; C4-S5-C6-O7 -1°; S5-C6-C8-C9 -136°; C6-C8-C9-C10 66°	0.22
3	C1-C2-C4-S5 -65°; C2-C4-S5-C6 100°; C4-S5-C6-O7 2°; S5-C6-C8-C9 -177°; C6-C8-C9-C10 -180°	0.25
4	C1-C2-C4-S5 -171°; C2-C4-S5-C6 81°; C4-S5-C6-O7 3°; S5-C6-C8-C9 -154°; C6-C8-C9-C10 69°	0.36